A distorted molecule, computed positions (Å), relaxed positions (Å), forces (meV/Å, ±9) and work on the way back, half of force times distance (meV). Atoms in the order of the SMILES, hydrogens last

**C=CO[C@@H](/C=C/C1CCC1)CO**

atom x y z x0 y0 z0 Fx Fy Fz work
C1 -2.180 -1.849 1.225 -2.294 -1.950 1.001 3407 -10065 -2037 542
C2 -1.337 -2.986 0.444 -1.629 -2.922 0.379 -5619 2726 1730 851
O3 -0.882 -2.789 -0.845 -0.766 -2.818 -0.664 931 -1502 3296 374
C4 -0.494 -1.329 -1.232 -0.545 -1.515 -1.216 -3808 -5379 519 602
C5 0.402 -0.761 -0.355 0.369 -0.702 -0.356 3053 4658 4631 85
C6 0.103 0.539 0.109 0.156 0.576 -0.042 -123 -2328 -4070 261
C7 1.036 1.448 0.676 1.069 1.417 0.770 -2224 -12593 8934 578
C8 1.368 2.605 0.317 1.503 2.801 0.223 7268 13273 -7023 2121
C9 1.512 3.251 1.653 1.418 3.350 1.662 -1691 1490 2248 163
C10 0.438 2.171 2.194 0.492 2.163 2.002 -1358 2534 -7619 685
C11 0.059 -1.770 -2.475 0.068 -1.782 -2.579 -721 1694 -6522 326
O12 -0.899 -2.478 -3.418 -0.781 -2.564 -3.391 677 -3567 4786 258
H13 -2.963 -2.233 1.830 -2.957 -2.226 1.805 34 -555 906 -13
H14 -2.252 -0.920 0.992 -2.193 -0.905 0.756 297 5764 -1682 250
H15 -1.729 -4.104 0.703 -1.733 -3.958 0.669 1515 2774 -764 212
H16 -1.577 -1.132 -1.158 -1.509 -1.016 -1.348 754 2003 -849 222
H17 1.439 -1.160 0.018 1.266 -1.207 -0.009 -2264 208 -1149 206
H18 -0.742 1.028 -0.457 -0.756 1.058 -0.390 398 -507 1068 25
H19 1.880 0.911 1.271 1.950 0.842 1.065 -938 328 -1652 126
H20 2.454 2.675 -0.293 2.453 2.860 -0.303 -2426 -217 937 -24
H21 0.752 3.226 -0.357 0.719 3.224 -0.406 -377 -624 370 -2
H22 2.562 3.086 2.102 2.374 3.261 2.175 -1885 642 -476 216
H23 0.996 4.308 1.753 1.030 4.356 1.804 1968 -1743 -66 -10
H24 0.670 1.565 2.931 0.589 1.683 2.972 265 -2574 3880 -83
H25 -0.638 2.322 1.721 -0.555 2.419 1.832 1971 179 2226 214
H26 0.136 -0.896 -3.142 0.222 -0.835 -3.091 703 242 495 50
H27 1.040 -2.234 -2.484 1.041 -2.265 -2.441 -157 -345 644 19
H28 -1.077 -3.380 -2.794 -1.003 -3.345 -2.878 349 3486 -2759 190

Sum of the work: 8447 meV. Energy above the relaxed shape: 8797 meV